Enthalpies of isomers, computed (isolated molecules, 298.15 K)

C16H26N2OS (±0.013 eV):

isomer,ΔH relative to the lowest isomer listed (eV)
C[C@@H]1CCCC[C@@H]1[C@H](O)c1csc2c1NCNCCC2,0.000
C[C@@H]1CCCC[C@H]1[C@H](O)c1csc2c1NCNCCC2,0.029
C[C@@H]1CCCC[C@@H]1[C@@H](O)c1csc2c1NCNCCC2,0.059
C[C@@H]1CCCC[C@H]1[C@@H](O)c1csc2c1NCNCCC2,0.060

C11H13Cl (±0.01 eV):

isomer,ΔH relative to the lowest isomer listed (eV)
CC/C=C/c1cccc(CCl)c1,0.000
CC/C=C\c1cccc(CCl)c1,0.073

C10H9ClF3N (±0.03 eV):

isomer,ΔH relative to the lowest isomer listed (eV)
FC(F)(F)c1ccc(N2C[C@@H]2CCl)cc1,0.000
FC(F)(F)c1ccc([C@@H]2C[N@@]2CCl)cc1,0.008

C14H17NO2S (±0.012 eV):

isomer,ΔH relative to the lowest isomer listed (eV)
O=C(N[C@@H]1C[C@@H]2OCCC[C@@H]2S1)c1ccccc1,0.000
O=C(N[C@@H]1C[C@H]2OCCC[C@H]2S1)c1ccccc1,0.160
O=C(N[C@@H]1C[C@H]2OCCC[C@@H]2S1)c1ccccc1,0.188
O=C(N[C@@H]1C[C@@H]2OCCC[C@H]2S1)c1ccccc1,0.214